**Computed enthalpies of homolysis (gas phase, 298.15 K, ±0.5 kcal/mol)**

COCC(CO)c1ccc(F)cc1:

bond: radicals formed | enthalpy of homolysis (kcal/mol)
- C-F: COCC(CO)c1cc[c]cc1 + fluorine atom, [F] | 126.6
- C-H: COCC(CO)c1c[c]c(F)cc1 + hydrogen atom, [H] | 115.1
- C-H: COCC(CO)c1[c]cc(F)cc1 + hydrogen atom, [H] | 112.1
- O-H: COCC(C[O])c1ccc(F)cc1 + hydrogen atom, [H] | 105.7
- C-C: COC[CH]CO + Fc1cc[c]cc1 | 103.8
- C-H: [CH2]OCC(CO)c1ccc(F)cc1 + hydrogen atom, [H] | 97.4
- C-O: [CH2]C(COC)c1ccc(F)cc1 + hydroxyl radical, [OH] | 95.7
- C-H: CO[CH]C(CO)c1ccc(F)cc1 + hydrogen atom, [H] | 95.5
- C-H: COCC([CH]O)c1ccc(F)cc1 + hydrogen atom, [H] | 93.2
- C-H: COC[C](CO)c1ccc(F)cc1 + hydrogen atom, [H] | 89.9
- C-O: methoxy radical, C[O] + [CH2]C(CO)c1ccc(F)cc1 | 86.5
- C-O: methyl radical, [CH3] + [O]CC(CO)c1ccc(F)cc1 | 84.8
- C-C: [CH2]OC + OC[CH]c1ccc(F)cc1 | 77.1
- C-C: COC[CH]c1ccc(F)cc1 + [CH2]O | 76.9

N#CCNCS:

- C-C: [C]#N + [CH2]NCS | 110.7
- N-H: N#CC[N]CS + hydrogen atom, [H] | 96.9
- C-H: N#CCN[CH]S + hydrogen atom, [H] | 91.8
- S-H: N#CCNC[S] + hydrogen atom, [H] | 87.2
- C-H: N#C[CH]NCS + hydrogen atom, [H] | 82.3
- C-N: N#CC[NH] + [CH2]S | 79.8
- C-N: [CH2]C#N + [NH]CS | 74.5
- C-S: [CH2]NCC#N + sulfanyl radical, [SH] | 69.4